## Geometry (calculated, gas phase, Å, at the energy minimum)

28
C7H11ClF2N2O3S2
C 1.76 -0.16 -0.19
Cl -0.98 -2.75 -0.22
N -0.48 -0.08 -0.57
O 1.07 1.06 -2.04
H 1.66 0.76 0.38
F -1.66 -0.63 -2.46
H -2.54 -0.34 -0.70
N -1.79 1.67 1.47
S -0.94 0.68 2.45
H -1.23 2.11 0.75
C -0.34 -1.15 0.41
O 0.45 1.00 2.43
C -1.70 0.03 -1.28
H 1.52 -2.27 0.23
S 3.31 -0.12 -1.11
H 0.82 -0.97 -1.97
C -1.15 -0.91 1.68
H 2.50 0.34 -3.36
O -1.66 0.63 3.68
H -2.22 -1.02 1.50
H 1.46 -1.24 1.68
F -1.92 1.33 -1.60
C 2.43 0.89 -2.42
C 1.21 -1.31 0.62
H -2.35 2.31 2.01
H 2.88 1.87 -2.51
C 0.76 -0.09 -1.31
H -0.86 -1.64 2.44

Structure: NS(=O)(=O)C[C@]1(Cl)C[C@H]2SCO[C@@H]2N1C(F)F

28
C7H11ClF2N2O3S2
C 1.38 -0.17 -1.47
H 0.79 -1.74 -0.10
O -2.56 -2.42 2.28
H -4.31 -0.95 1.08
O -1.81 -2.85 -0.06
F -1.16 2.46 1.16
S 3.06 -0.55 -1.97
C 0.35 -1.10 -0.86
H -0.50 -0.90 1.79
H 0.80 2.83 1.03
C -0.58 -0.05 -0.17
H 2.15 0.23 0.50
N -3.80 -1.48 0.40
N 0.28 1.10 0.07
C -1.27 -0.57 1.09
O 2.43 1.79 -0.79
H 4.32 0.97 -0.54
H -0.20 -1.71 -1.56
H 3.97 1.75 -2.12
C 1.62 0.75 -0.31
Cl -1.87 0.45 -1.38
F 0.32 1.44 2.37
S -2.35 -1.99 0.94
C 0.10 2.00 1.13
H -1.85 0.21 1.57
C 3.57 1.13 -1.32
H 0.90 0.42 -2.25
H -3.76 -1.05 -0.51

Structure: NS(=O)(=O)C[C@]1(Cl)C[C@@H]2SCO[C@H]2N1C(F)F

28
C7H11ClF2N2O3S2
O 0.82 -2.26 -0.52
F 1.12 -1.22 2.32
C -0.14 -2.39 -1.55
C 0.14 0.77 -1.65
H -1.07 -1.88 -1.29
C 1.18 -0.31 -1.92
S -2.19 0.79 0.89
H -0.32 -3.44 -1.73
S 0.61 -1.63 -3.02
H 0.94 0.77 2.30
N 0.81 -0.06 0.41
N -1.65 -0.07 2.18
O -3.20 1.66 1.39
C 1.36 -0.04 1.71
H -1.20 2.61 -0.16
C -0.80 1.84 0.49
H -0.86 0.36 -1.74
H 2.11 0.10 -2.31
C 1.42 -0.99 -0.55
F 2.71 0.10 1.70
H 0.24 1.63 -2.31
H -1.32 -0.99 1.94
Cl 1.72 2.44 -0.18
H -2.33 -0.05 2.92
O -2.44 -0.08 -0.21
H -0.51 2.31 1.43
C 0.38 1.16 -0.20
H 2.47 -1.14 -0.32

Structure: NS(=O)(=O)C[C@]1(Cl)C[C@@H]2SCO[C@@H]2N1C(F)F

22
C6H10O6
C -3.73 -0.39 -0.54
H 4.06 1.91 -1.50
H -2.47 1.50 0.56
C 2.63 0.45 -0.94
O 1.85 0.14 0.14
H 1.45 -2.22 1.38
O 2.57 -0.12 -1.99
C 1.02 -1.02 -0.01
C -0.20 -0.70 0.84
O -1.01 0.17 0.23
H -2.98 -0.68 -1.27
H -4.55 -1.10 -0.56
C -2.20 0.52 0.96
H -1.98 0.56 2.02
O -3.20 -0.40 0.78
H 4.27 1.24 0.14
H -4.11 0.61 -0.79
C 3.55 1.58 -0.60
O -0.36 -1.18 1.93
H 0.78 -1.14 -1.06
O 1.64 -2.15 0.44
H 2.98 2.40 -0.16

Structure: COCOC(=O)[C@H](O)OC(C)=O

37
C15H20O2
H 0.87 2.34 3.79
H -1.41 2.06 -2.65
H 0.73 -2.99 -0.24
C -0.34 -2.99 -0.46
H -0.82 -3.72 0.18
H 3.09 1.24 3.80
C -0.79 -1.29 1.28
C 3.14 0.98 1.67
H 0.27 -1.25 1.55
C -0.22 -0.80 -2.53
H 4.11 0.51 1.67
O 0.32 -1.69 -3.13
H -2.93 -0.70 -0.34
H -1.24 -0.33 1.54
H -1.27 -2.06 1.88
H -0.33 2.68 1.66
C -1.51 1.07 -2.22
H 1.09 1.80 -1.69
C -0.19 -0.54 -1.03
H -2.93 -2.43 -0.01
C -2.43 -1.64 -0.58
C -0.95 -1.61 -0.21
C 0.65 2.20 1.66
C 2.57 1.39 2.87
H -2.57 0.83 -2.09
H 0.00 2.92 -0.89
C 1.32 2.01 2.86
C 1.20 1.77 0.45
O -0.96 0.14 -3.16
H -1.37 1.02 -0.06
H -2.58 -1.85 -1.64
H 2.91 0.85 -0.46
C 2.46 1.17 0.47
C 0.43 1.92 -0.83
H 0.86 -0.59 -0.72
C -0.71 0.90 -0.92
H -0.46 -3.30 -1.50

Structure: CC(C)(C)[C@H]1C(=O)OC[C@@H]1Cc1ccccc1

36
C13H13F3N6S
H -1.19 3.20 -0.41
H -2.66 1.53 -1.33
N 0.17 -2.89 1.89
N 1.29 1.72 -2.28
F 1.56 3.51 1.31
S 1.46 -4.72 3.70
C -0.83 2.67 -1.29
F 1.37 1.67 2.41
H 1.19 3.37 -1.05
H 1.40 -0.72 1.49
H -2.87 -0.92 -0.96
C -0.00 -4.87 2.83
C -0.34 -1.87 1.05
H 1.70 1.87 -4.32
C 0.86 2.37 1.38
C 0.95 1.57 0.09
N -0.56 -3.91 1.97
H 2.00 1.25 0.04
C 1.17 2.43 -3.55
N 0.11 -6.77 3.90
C -1.55 -1.95 0.37
C -1.93 -0.88 -0.42
H 0.90 0.79 -2.37
H 0.14 2.59 -3.89
H -1.47 1.01 -2.49
H -2.17 -2.83 0.46
C -1.59 1.37 -1.47
C 0.46 -0.74 0.95
H -1.02 3.33 -2.14
N -0.60 -6.01 3.04
C 0.07 0.34 0.17
N 1.20 -6.25 4.34
H 1.65 3.40 -3.45
C -1.14 0.27 -0.54
C 0.67 2.41 -1.15
F -0.39 2.69 1.72

Structure: CN[C@H]1CCc2ccc(/N=N/c3nnns3)cc2[C@@H]1C(F)(F)F